Computed conformers (gas phase, atoms numbered as in the SMILES, hydrogens last, machine-learned potential, ±0.1 kcal/mol):

OB(O)[C@@H]1C[C@@H]1/C=C\C1CC1:

conformer: shape | ΔE (kcal/mol)
- 1: H12-O1-B2-O3 -2°; O1-B2-O3-H13 179°; O1-B2-C4-C5 17°; C5-C6-C7-C8 148°; C7-C8-C9-C10 -145° | 0.00
- 2: H12-O1-B2-O3 175°; O1-B2-O3-H13 0°; O1-B2-C4-C5 4°; C5-C6-C7-C8 145°; C7-C8-C9-C10 -144° | 1.18
- 3: H12-O1-B2-O3 179°; O1-B2-O3-H13 -2°; O1-B2-C4-C5 -163°; C5-C6-C7-C8 156°; C7-C8-C9-C10 53° | 1.27

OB(O)[C@@H]1C[C@H]1/C=C\C1CC1:

- 1: H12-O1-B2-O3 0°; O1-B2-O3-H13 180°; O1-B2-C4-C5 30°; C5-C6-C7-C8 -149°; C7-C8-C9-C10 146° | 0.00
- 2: H12-O1-B2-O3 179°; O1-B2-O3-H13 0°; O1-B2-C4-C5 29°; C5-C6-C7-C8 -148°; C7-C8-C9-C10 144° | 1.29
- 3: H12-O1-B2-O3 0°; O1-B2-O3-H13 180°; O1-B2-C4-C5 29°; C5-C6-C7-C8 -155°; C7-C8-C9-C10 -121° | 1.35

C1CCC[C@@H]2[C@@H](CC1)CC[C@H]1SCC[C@H]21:

- 1: differs in other angles | 0.00
- 2: differs in other angles | 0.40
- 3: differs in other angles | 0.85
- 4: differs in other angles | 3.23
- 5: differs in other angles | 3.46

FC(F)C1=C[C@@H]1C(F)(F)F:

- 1: F1-C2-C4-C5 -124°; C5-C6-C7-F8 -151° | 0.00
- 2: F1-C2-C4-C5 7°; C5-C6-C7-F8 -151° | 0.56